Enthalpies of homolysis (calculated, gas phase, 298.15 K, ±0.5 kcal/mol):

**Oc1nc(C2CC2)cs1**

| bond | radicals formed | enthalpy of homolysis (kcal/mol) |
| --- | --- | --- |
| O-H | [O]c1nc(C2CC2)cs1 + [H] | 75.4 |
| C-H | Oc1nc([C]2CC2)cs1 + [H] | 97.7 |
| C-H | Oc1nc(C2[CH]C2)cs1 + [H] | 108.6 |
| C-O | [OH] + [c]1nc(C2CC2)cs1 | 111.3 |
| C-C | Oc1n[c]cs1 + [CH]1CC1 | 115.5 |
| C-H | Oc1nc(C2CC2)[c]s1 + [H] | 118.5 |

**CSc1cc(N)[nH]n1**

| bond | radicals formed | enthalpy of homolysis (kcal/mol) |
| --- | --- | --- |
| C-S | [CH3] + Nc1cc([S])n[nH]1 | 67.9 |
| N-H | CSc1cc([NH])[nH]n1 + [H] | 84.5 |
| N-H | CSC1=N[N]C(N)=C1 + [H] | 86.9 |
| C-S | C[S] + Nc1c[c]n[nH]1 | 91.0 |
| C-H | [CH2]Sc1cc(N)[nH]n1 + [H] | 94.8 |
| C-N | CSc1c[c][nH]n1 + [NH2] | 108.9 |
| C-H | CSc1[c]c(N)[nH]n1 + [H] | 121.3 |

**CC(=S)N(C)C**

| bond | radicals formed | enthalpy of homolysis (kcal/mol) |
| --- | --- | --- |
| C-N | C[N]C(C)=S + [CH3] | 76.9 |
| C-C | [CH3] + CN(C)[C]=S | 81.7 |
| C-N | C[C]=S + C[N]C | 90.5 |
| C-H | [CH2]N(C)C(C)=S + [H] | 92.1 |
| C-H | [CH2]C(=S)N(C)C + [H] | 93.0 |